Tautomeric equilibria, computed (gas phase, 298.15 K, from a machine-learned potential, ±0.02 eV)

tautomer A: tautomer B, ΔH (A to B) (eV), ΔG (A to B) (eV), B at equilibrium (%)
C#Cc1nc(O)cs1: C#CC1=NC(=O)CS1, 0.091, 0.070, 6
C#Cc1nc(OC(C)=O)cs1: C#Cc1nc(OC(=C)O)cs1, 1.045, 1.079, <1
C#Cc1nc(S)cs1: C#CC1=NC(=S)CS1, 0.452, 0.466, <1
C=Cc1csc(Cc2ccccc2)n1: C=CC1=CSC(=Cc2ccccc2)N1, 0.718, 0.712, <1
C=Cc1csc(N)n1: C=Cc1csc(=N)[nH]1, 0.473, 0.455, <1
C=Cc1csc(NC(C)=O)n1: C=Cc1csc(NC(=C)O)n1, 0.982, 1.006, <1
C=Cc1csc(NC(C)=O)n1: C=Cc1csc(=NC(=C)O)[nH]1, 1.298, 1.313, <1
C=Cc1csc(NC(C)=O)n1: C=Cc1csc(=NC(C)=O)[nH]1, 0.262, 0.274, <1
C=Cc1csc(NC(C)=O)n1: C=Cc1csc(N=C(C)O)n1, 0.194, 0.229, <1